# Reaction enthalpies from bond strengths, calculated (gas phase, 298.15 K, bond dissociation enthalpies in kJ/mol, machine-learned potential, ±2 kJ/mol)

C=CC(=O)OCCC#N + chlorine (ClCl) → C=CC(=O)OCCl + N#CCCl; broken C-C in C=CC(=O)OCCC#N 342, Cl-Cl in chlorine (ClCl) 242; formed C-Cl in C=CC(=O)OCCl 343, C-Cl in N#CCCl 297; ΔH 584 - 640 = -56 kJ/mol

N#CCC=CCN + chlorine (ClCl) → NCC=CCl + N#CCCl; broken C-C in N#CCC=CCN 396, Cl-Cl in chlorine (ClCl) 242; formed C-Cl in NCC=CCl 398, C-Cl in N#CCCl 297; ΔH 638 - 695 = -57 kJ/mol

CC(=O)C=CC#N + water (O) → methanol (CO) + N#CC=CC=O; broken C-C in CC(=O)C=CC#N 360, O-H in water (O) 496; formed C-O in methanol (CO) 384, C-H in N#CC=CC=O 381; ΔH 856 - 765 = 91 kJ/mol

CS(=O)(=O)CC=CC=O + hydrogen peroxide (OO) → water (O) + CS(=O)(=O)CC=CC(=O)O; broken H-C in CS(=O)(=O)CC=CC=O 380, O-O in hydrogen peroxide (OO) 210; formed H-O in water (O) 496, C-O in CS(=O)(=O)CC=CC(=O)O 459; ΔH 590 - 955 = -365 kJ/mol